Conformers (computed, isolated molecules, atoms numbered as in the SMILES, hydrogens last, ±0.4 kJ/mol)

Fc1ccc([P@H]CS)cc1:

conformer: shape, relative energy (kJ/mol)
1: C4-C5-P6-C7 -88°; C5-P6-C7-S8 -54°; P6-C7-S8-H16 58°, 0.00
2: C4-C5-P6-C7 73°; C5-P6-C7-S8 -169°; P6-C7-S8-H16 -55°, 3.27
3: C4-C5-P6-C7 76°; C5-P6-C7-S8 75°; P6-C7-S8-H16 57°, 3.73
4: C4-C5-P6-C7 -94°; C5-P6-C7-S8 -52°; P6-C7-S8-H16 -174°, 4.48
5: C4-C5-P6-C7 -98°; C5-P6-C7-S8 -55°; P6-C7-S8-H16 -66°, 4.64

Nc1ccc(-c2ccc(S)s2)cc1:

1: H14-N1-C2-C3 -27°; C4-C5-C6-C7 -152°; C8-C9-S10-H20 -105°, 0.00
2: H14-N1-C2-C3 -27°; C4-C5-C6-C7 29°; C8-C9-S10-H20 0°, 9.42

C[Si](C)(C)[C@H](SC1CCCCC1)n1nc(S(C)(=O)=O)cc1CO:

1: C1-Si2-C5-S6 166°; Si2-C5-S6-C7 156°; C5-S6-C7-C8 -58°; Si2-C5-N13-N14 58°; N14-C15-S16-C17 60°; S6 on C7 equatorial, 0.00
2: C1-Si2-C5-S6 39°; Si2-C5-S6-C7 168°; C5-S6-C7-C8 171°; Si2-C5-N13-N14 -117°; N14-C15-S16-C17 -57°; S6 on C7 equatorial, 0.24
3: C1-Si2-C5-S6 43°; Si2-C5-S6-C7 163°; C5-S6-C7-C8 -71°; Si2-C5-N13-N14 52°; N14-C15-S16-C17 -55°; S6 on C7 equatorial, 2.03
4: C1-Si2-C5-S6 176°; Si2-C5-S6-C7 96°; C5-S6-C7-C8 74°; Si2-C5-N13-N14 29°; N14-C15-S16-C17 -57°; S6 on C7 equatorial, 12.00
5: C1-Si2-C5-S6 -72°; Si2-C5-S6-C7 155°; C5-S6-C7-C8 -174°; Si2-C5-N13-N14 -95°; N14-C15-S16-C17 -62°; S6 on C7 equatorial, 12.84